Computed heats of reaction (isolated molecules, 298.15 K, from a machine-learned potential, ±0.019 eV):

| reaction | reaction enthalpy (eV) | Gibbs energy of reaction (eV) |
| --- | --- | --- |
| COCC=NN + [H][H] = COCCNN | -0.732 | -0.350 |
| COCC=NN + ClCl = COC(Cl)C=NN + Cl | -1.461 | -1.434 |
| CP(C)C=NN + ClCl = CP(C=NN)CCl + Cl | -1.147 | -1.134 |
| CP(C)C=NN + [H][H] = CP(C)CNN | -0.650 | -0.287 |
| CS(=O)C=NN + ClCl = NN=CS(=O)CCl + Cl | -0.954 | -0.951 |
| CS(=O)C=NN + [H][H] = CS(=O)CNN | -0.821 | -0.482 |
| N#CCC=NN + C = C#N + CCC=NN | 0.356 | 0.348 |
| N#CCC=NN + [H][H] = N#CCCNN | -0.742 | -0.362 |
| NN=CB(O)O + [H][H] = NNCB(O)O | -0.545 | -0.178 |
| NN=CBr + Cl = NN=CCl + Br | 0.063 | 0.064 |
| NN=CBr + [H][H] = NNCBr | -0.798 | -0.431 |
| NN=CC(=O)O + [H][H] = NNCC(=O)O | -0.655 | -0.290 |
| NN=CC(=O)O + C = C=NN + CC(=O)O | 0.303 | 0.188 |
| NN=CC(N)=O + C = C=NN + CC(N)=O | 0.359 | 0.241 |
| NN=CC(N)=O + O = N + NN=CC(=O)O | 0.061 | 0.098 |